Calculated positions (Å), a molecule relaxed and distorted. Atoms in the order of the SMILES, hydrogens last

## O=C1C=CC=C[C@@H]1CF

3.12 eV higher:
atom x y z
O1 -0.59 -0.05 2.37
C2 -0.26 -0.42 1.12
C3 0.17 -1.73 0.72
C4 0.51 -1.94 -0.55
C5 0.35 -0.97 -1.64
C6 -0.17 0.17 -1.26
C7 -0.66 0.73 0.05
C8 0.13 2.01 0.48
F9 -0.24 2.93 -0.30
H10 0.27 -2.45 1.53
H11 0.85 -2.78 -0.77
H12 0.66 -1.16 -2.53
H13 -0.26 1.05 -1.86
H14 -1.73 0.66 0.15
H15 1.16 1.95 0.61
H16 -0.34 2.16 1.64

Relaxed:
atom x y z
O1 -0.62 -0.17 2.37
C2 -0.35 -0.41 1.20
C3 0.19 -1.71 0.79
C4 0.53 -1.95 -0.49
C5 0.37 -0.94 -1.53
C6 -0.14 0.27 -1.25
C7 -0.58 0.64 0.13
C8 0.06 1.95 0.58
F9 -0.30 2.96 -0.29
H10 0.32 -2.45 1.57
H11 0.93 -2.91 -0.77
H12 0.68 -1.19 -2.54
H13 -0.25 1.02 -2.02
H14 -1.67 0.82 0.11
H15 1.14 1.87 0.58
H16 -0.30 2.20 1.58